# Computed reaction enthalpies from bond strengths (gas phase, 298.15 K, bond dissociation enthalpies in kJ/mol, ±2 kJ/mol)

NC(=O)c1ccncc1F + ClCl -> Cl + NC(=O)c1cc(Cl)ncc1F: ΔH -121.9 kJ/mol
  broken: H-C in NC(=O)c1ccncc1F 457.1, Cl-Cl in ClCl 242.0
  formed: H-Cl in Cl 431.1, C-Cl in NC(=O)c1cc(Cl)ncc1F 389.9